Conformers, computed (gas phase, atoms numbered as in the SMILES, hydrogens last, from a machine-learned potential, ±0.4 kJ/mol)

**CS[C@H](F)C[C@H](CP(C)C)c1cccc(OC(F)(F)F)c1**

| conformer | shape | energy above the lowest (kJ/mol) |
| --- | --- | --- |
| 1 | C1-S2-C3-F4 -68°; S2-C3-C5-C6 177°; C3-C5-C6-C7 -177°; C5-C6-C7-P8 67°; C6-C7-P8-C9 175° | 0.00 |
| 2 | C1-S2-C3-F4 -67°; S2-C3-C5-C6 177°; C3-C5-C6-C7 -175°; C5-C6-C7-P8 -70°; C6-C7-P8-C9 -97° | 0.26 |
| 3 | C1-S2-C3-F4 66°; S2-C3-C5-C6 -178°; C3-C5-C6-C7 -177°; C5-C6-C7-P8 171°; C6-C7-P8-C9 -170° | 3.74 |
| 4 | C1-S2-C3-F4 -67°; S2-C3-C5-C6 178°; C3-C5-C6-C7 179°; C5-C6-C7-P8 60°; C6-C7-P8-C9 -97° | 5.72 |
| 5 | C1-S2-C3-F4 -63°; S2-C3-C5-C6 -70°; C3-C5-C6-C7 78°; C5-C6-C7-P8 160°; C6-C7-P8-C9 -175° | 6.95 |

**CS[C@H](F)C[C@@H](CP(C)C)c1cccc(OC(F)(F)F)c1**

| conformer | shape | energy above the lowest (kJ/mol) |
| --- | --- | --- |
| 1 | C1-S2-C3-F4 -69°; S2-C3-C5-C6 45°; C3-C5-C6-C7 62°; C5-C6-C7-P8 -175°; C6-C7-P8-C9 168° | 0.00 |
| 2 | C1-S2-C3-F4 70°; S2-C3-C5-C6 180°; C3-C5-C6-C7 63°; C5-C6-C7-P8 179°; C6-C7-P8-C9 69° | 0.87 |
| 3 | C1-S2-C3-F4 -68°; S2-C3-C5-C6 -180°; C3-C5-C6-C7 -79°; C5-C6-C7-P8 -67°; C6-C7-P8-C9 -179° | 1.44 |
| 4 | C1-S2-C3-F4 71°; S2-C3-C5-C6 -58°; C3-C5-C6-C7 178°; C5-C6-C7-P8 -168°; C6-C7-P8-C9 -65° | 1.69 |
| 5 | C1-S2-C3-F4 -67°; S2-C3-C5-C6 -178°; C3-C5-C6-C7 -79°; C5-C6-C7-P8 -68°; C6-C7-P8-C9 -180° | 3.18 |

**C#C[C@H]1C=CCC[C@H]1OC(C)=O**

| conformer | shape | energy above the lowest (kJ/mol) |
| --- | --- | --- |
| 1 | C7-C8-O9-C10 -165°; C8-O9-C10-C11 -178° | 0.00 |
| 2 | C7-C8-O9-C10 -86°; C8-O9-C10-C11 -178° | 3.70 |
| 3 | C7-C8-O9-C10 -131°; C8-O9-C10-C11 -174° | 4.56 |
| 4 | C7-C8-O9-C10 35°; C8-O9-C10-C11 173° | 24.57 |